## Tautomers (calculated, gas phase, 298.15 K, from a machine-learned potential, ±0.7 kcal/mol)

tautomer A: tautomer B, ΔH (A to B) (kcal/mol), ΔG (A to B) (kcal/mol)
CC(C)(C)c1ccc2nc(CN)[nH]c2c1: CC(C)(C)c1ccc2[nH]c(CN)nc2c1, 0.1, 0.1